Calculated geometry and vibrations (gas phase, Å, at the energy minimum):

C=C(C)/C=C/[C@H]1C[C@H]1N(C)C, C10H17N

Frequencies (harmonic, cm-1): 40, 64, 76, 132, 166, 200, 216, 236, 254, 265, 307, 330, 357, 389, 454, 480, 516, 536, 616, 717, 768, 841, 856, 868, 886, 899, 942, 992, 996, 1027, 1031, 1048, 1056, 1067, 1069, 1124, 1129, 1137, 1182, 1202, 1223, 1260, 1279, 1321, 1323, 1347, 1391, 1409, 1420, 1440, 1451, 1468, 1489, 1491, 1494, 1503, 1506, 1507, 1520, 1662, 1699, 2944, 2949, 3034, 3042, 3076, 3078, 3096, 3126, 3128, 3130, 3137, 3144, 3144, 3163, 3180, 3234, 3240
Zero-point energy: 156.6 kcal/mol
Entropy at 298.15 K (vibrations below 60 cm^-1 counted as 60): 459.7 J/(mol K)
Rotational constants (GHz): 2.094, 0.512, 0.463

28
C=C(C)/C=C/[C@H]1C[C@H]1N(C)C
C -2.1691 0.8767 2.5947
N -1.4238 0.2593 1.5118
H 0.8938 1.4369 2.0221
H 1.5775 0.1431 3.1219
C -2.2666 -0.6525 0.7569
H -3.0117 1.4326 2.1865
C 0.6707 1.0838 -2.9782
C 1.4727 -0.1476 -2.6752
H -0.4662 -1.2553 2.6946
H -1.6936 -1.0806 -0.0636
H 2.1355 -0.4474 -4.6616
C 0.9250 -0.5808 1.1077
H 2.0896 -1.5379 -1.1281
H 1.4891 -1.4948 1.2362
H 1.0456 1.9398 -2.4157
C 2.1490 -0.7931 -3.6377
H 2.7292 -1.6783 -3.4150
H 0.7173 1.3210 -4.0384
H -3.1149 -0.1072 0.3456
H -2.6531 -1.4738 1.3795
H 0.2889 0.8364 -0.4150
H -2.5581 0.1352 3.3090
C 0.8794 -0.0591 -0.2656
H -0.3749 0.9475 -2.6985
H -1.5231 1.5668 3.1338
C 0.9556 0.3881 2.2748
C -0.2711 -0.4212 2.0180
C 1.5070 -0.6379 -1.3004

C=C(C)/C=C\[C@H]1C[C@H]1N(C)C, C10H17N

Frequencies (harmonic, cm-1): 29, 61, 94, 112, 150, 188, 204, 245, 254, 265, 320, 330, 378, 390, 410, 479, 538, 602, 677, 722, 769, 802, 810, 857, 902, 917, 940, 984, 1004, 1026, 1028, 1039, 1053, 1069, 1070, 1125, 1129, 1143, 1160, 1203, 1221, 1259, 1268, 1279, 1322, 1348, 1408, 1411, 1440, 1444, 1463, 1470, 1488, 1491, 1495, 1501, 1504, 1506, 1521, 1680, 1690, 2945, 2949, 3030, 3042, 3076, 3078, 3092, 3125, 3127, 3128, 3136, 3142, 3144, 3172, 3186, 3235, 3237
Zero-point energy: 156.6 kcal/mol
Entropy at 298.15 K (vibrations below 60 cm^-1 counted as 60): 459.4 J/(mol K)
Rotational constants (GHz): 2.446, 0.513, 0.459

28
C=C(C)/C=C\[C@H]1C[C@H]1N(C)C
N 0.0123 1.6873 1.6433
H 1.4408 -2.5534 -1.1768
H 1.4708 2.0209 3.0953
C -1.3572 2.0547 1.3258
C 0.3866 -0.4983 0.4196
H 0.3699 3.3773 2.8142
H 0.2760 0.4009 -2.9186
H 2.2743 0.3775 1.1832
H -1.6381 1.6117 0.3717
H 1.8062 -1.1880 2.0089
H -0.1805 1.9699 3.7449
H 0.6780 1.2886 -0.7730
H -0.4803 -0.2427 2.4373
H -1.4363 3.1379 1.2464
C 0.4647 0.2298 -0.8565
H 0.4015 -3.7357 -2.1517
C 0.2596 -0.2858 -2.0783
H -0.8758 -1.3633 -4.3593
C -0.0356 -1.6887 -2.4146
C 0.6343 -2.7156 -1.8776
C -1.1158 -1.8965 -3.4377
C 0.1464 0.2642 1.7010
C 1.4939 -0.3224 1.4447
H -0.0553 -1.4828 0.3724
H -2.0684 1.7108 2.0922
C 0.4369 2.2933 2.8930
H -1.2425 -2.9514 -3.6717
H -2.0664 -1.5002 -3.0783

C=C(C)/C=C\[C@H]1C[C@@H]1N(C)C, C10H17N

Frequencies (harmonic, cm-1): 25, 46, 78, 114, 169, 200, 251, 257, 279, 295, 310, 315, 376, 394, 442, 470, 498, 570, 695, 704, 783, 791, 815, 875, 903, 916, 952, 985, 996, 999, 1036, 1053, 1065, 1068, 1079, 1110, 1124, 1130, 1159, 1201, 1229, 1257, 1293, 1315, 1322, 1351, 1404, 1414, 1439, 1440, 1466, 1476, 1490, 1494, 1499, 1504, 1506, 1512, 1521, 1651, 1694, 2946, 2951, 3036, 3041, 3077, 3078, 3103, 3123, 3125, 3126, 3128, 3144, 3146, 3153, 3237, 3237, 3246
Zero-point energy: 156.8 kcal/mol
Entropy at 298.15 K (vibrations below 60 cm^-1 counted as 60): 457.4 J/(mol K)
Rotational constants (GHz): 2.324, 0.494, 0.454

28
C=C(C)/C=C\[C@H]1C[C@@H]1N(C)C
H -0.3762 2.9009 -1.3163
N -0.5751 0.9306 -2.0997
C 0.2339 2.0694 -1.7005
C 2.0140 -1.1324 3.6958
H -2.5735 -1.3492 -0.5329
H -0.4389 -0.5691 3.3952
H -1.9785 1.0759 -0.4760
H 1.4424 -0.9723 4.5998
H 1.8474 -2.0571 0.6416
C 1.4428 -1.0237 2.4851
C -0.7987 -0.5000 1.3680
H -1.3393 -1.6134 -1.8607
H -1.8290 -0.2586 1.6137
H 3.0603 -1.3811 3.8024
H -2.0849 0.4303 -3.4494
C -1.6451 -1.0465 -0.9945
H 2.2943 -0.3552 0.6250
C -1.4991 1.3001 -3.1585
H 0.4580 -0.7834 -0.4207
C 0.0197 -0.6858 2.4195
C -0.5368 -0.5569 -0.0785
C -1.2826 0.3984 -0.9753
H -2.1908 2.0979 -2.8480
H -0.9397 1.6507 -4.0243
H 0.9284 1.7656 -0.9193
H 3.2816 -1.5143 1.5169
H 0.8041 2.4296 -2.5553
C 2.2612 -1.2504 1.2467

C=C(C)/C=C/[C@H]1C[C@H]1Oc1ccccc1, C14H16O

Frequencies (harmonic, cm-1): 21, 40, 42, 88, 109, 158, 181, 213, 223, 263, 316, 326, 382, 390, 419, 468, 499, 517, 531, 580, 620, 657, 703, 718, 765, 776, 816, 834, 843, 864, 871, 901, 902, 914, 978, 986, 996, 996, 1013, 1020, 1041, 1047, 1055, 1067, 1068, 1101, 1130, 1169, 1176, 1180, 1190, 1223, 1280, 1283, 1325, 1328, 1348, 1356, 1383, 1404, 1419, 1451, 1489, 1490, 1492, 1506, 1531, 1638, 1651, 1663, 1701, 3032, 3094, 3131, 3138, 3142, 3145, 3150, 3160, 3173, 3183, 3190, 3203, 3211, 3222, 3235, 3247
Zero-point energy: 164.1 kcal/mol
Entropy at 298.15 K (vibrations below 60 cm^-1 counted as 60): 495.4 J/(mol K)
Rotational constants (GHz): 0.717, 0.440, 0.323

31
C=C(C)/C=C/[C@H]1C[C@H]1Oc1ccccc1
H -1.6737 -2.0861 2.3583
H 0.1650 -2.2175 4.0198
C 1.7618 -1.7189 -1.7783
C -0.9864 -1.2635 2.4953
C 1.8702 -0.2986 -2.2485
H 2.6771 -2.2651 -1.9932
H 0.8766 1.6282 -2.3412
C 0.9169 -0.2520 3.5790
O -2.1836 -0.1570 0.8220
C 0.7432 0.6000 -2.0190
C -0.4116 0.2452 -1.4373
C -2.3852 0.9809 0.0389
H 1.5775 -1.7582 -0.7036
H 1.4181 1.7218 2.9109
H -2.7042 1.8549 0.5936
C -1.5118 1.1847 -1.1789
H -1.3178 2.2151 -1.4475
H 3.0462 1.1833 -3.1900
C 2.9761 0.1566 -2.8568
H -0.3949 1.8427 1.2518
H 3.8273 -0.4860 -3.0315
C 0.0432 -1.3264 3.4203
C 0.7449 0.8833 2.8006
C -0.2851 0.9614 1.8644
H -0.5625 -0.7763 -1.1087
C -1.1483 -0.1186 1.7162
H 0.9321 -2.2304 -2.2686
H -3.0973 -0.3225 -1.5578
H -3.6812 1.4055 -1.7042
C -2.9528 0.7174 -1.3048
H 1.7205 -0.3039 4.2988

C=C(C)/C=C\[C@H]1C[C@H]1Oc1ccccc1, C14H16O

Frequencies (harmonic, cm-1): 18, 40, 51, 66, 132, 142, 170, 190, 227, 254, 318, 354, 376, 401, 420, 427, 508, 529, 594, 614, 625, 689, 703, 720, 765, 776, 799, 808, 823, 835, 884, 903, 912, 920, 978, 984, 995, 997, 1013, 1020, 1031, 1046, 1054, 1066, 1071, 1102, 1138, 1154, 1170, 1184, 1190, 1222, 1273, 1278, 1284, 1328, 1341, 1357, 1401, 1412, 1445, 1468, 1487, 1491, 1492, 1502, 1531, 1638, 1651, 1680, 1692, 3030, 3091, 3128, 3140, 3142, 3144, 3149, 3169, 3182, 3183, 3190, 3203, 3211, 3221, 3235, 3245
Zero-point energy: 164.1 kcal/mol
Entropy at 298.15 K (vibrations below 60 cm^-1 counted as 60): 497.6 J/(mol K)
Rotational constants (GHz): 0.962, 0.352, 0.284

31
C=C(C)/C=C\[C@H]1C[C@H]1Oc1ccccc1
C 1.2818 -0.1376 1.0065
H 1.7910 -1.8807 -3.6848
H 0.8418 1.4212 -0.4426
C -3.2404 -0.0348 0.1173
H 2.1902 1.7002 1.8632
C -2.3353 2.4808 0.8600
C 1.8631 0.7070 2.1330
C 2.1700 -1.5694 -1.5996
H 1.4435 -1.2035 1.0806
O -0.3697 1.5892 1.7579
C -1.5619 1.3524 1.1288
C 1.6314 -2.3933 -2.7345
H -4.9695 0.9744 -0.6549
C 1.6074 -0.2144 -1.4801
H 2.4383 0.2129 2.9007
H -0.0571 -0.1982 2.7920
C 1.2397 0.4170 -0.3553
C -3.5556 2.3418 0.2185
C -4.0175 1.0812 -0.1558
H 0.5557 -2.5397 -2.6284
H 2.1151 -3.3665 -2.7819
H 3.5300 -3.0269 -0.9103
C 0.4018 0.4694 2.0729
H -1.4064 -0.7866 0.9477
H -3.5862 -1.0179 -0.1706
H 1.4420 0.3055 -2.4179
C 3.1289 -2.0300 -0.7868
H -1.9623 3.4495 1.1606
H 3.5481 -1.4122 -0.0053
C -2.0084 0.0885 0.7582
H -4.1495 3.2207 0.0106

C=C(C)/C=C/[C@H]1C[C@H]1SC, C9H14S

Frequencies (harmonic, cm-1): 38, 58, 89, 122, 160, 174, 188, 215, 244, 308, 318, 390, 433, 490, 529, 569, 678, 715, 740, 831, 847, 860, 876, 902, 928, 967, 980, 992, 1000, 1026, 1042, 1067, 1070, 1097, 1128, 1179, 1222, 1277, 1320, 1324, 1347, 1357, 1399, 1419, 1452, 1474, 1487, 1489, 1493, 1505, 1663, 1700, 3034, 3042, 3096, 3131, 3131, 3139, 3144, 3144, 3145, 3149, 3162, 3174, 3235, 3238
Zero-point energy: 128.9 kcal/mol
Entropy at 298.15 K (vibrations below 60 cm^-1 counted as 60): 450.8 J/(mol K)
Rotational constants (GHz): 1.904, 0.566, 0.498

24
C=C(C)/C=C/[C@H]1C[C@H]1SC
H 1.3769 0.2890 2.0129
C 0.5993 0.1334 0.0000
H 1.3918 2.7520 0.1434
C 1.3797 2.3153 1.1316
H -0.3262 -1.9277 -3.3243
C -0.1283 -1.2351 -2.5097
C 0.5020 -1.9476 -1.3498
H 0.5288 -3.8530 -2.2692
H -1.0694 -0.7676 -2.2169
H 0.5233 -0.4427 -2.8801
C 0.8277 -1.1793 -0.1519
H 2.1587 2.6535 1.7974
H -2.6775 1.1152 2.3059
C 0.0361 2.0079 1.7176
H 1.2208 -3.7696 -0.5558
H -3.4404 1.3211 0.7204
C -2.4977 1.1458 1.2336
C 0.9282 0.8781 1.2238
H -2.0720 0.2013 0.9004
S -1.3992 2.5105 0.8114
H 0.1427 0.7031 -0.8006
H 1.2844 -1.7332 0.6626
H -0.0543 2.0922 2.7926
C 0.7645 -3.2625 -1.3952